# Enthalpies of isomers (calculated, gas phase, 298.15 K)

## C12H22N4O4S (±0.3 kcal/mol)

isomer,ΔH relative to the lowest isomer listed (kcal/mol)
CO[C@H]1[C@H](CCO)[C@H](S(=O)(=O)c2cn[nH]n2)CCC[C@H]1N,0.0
CO[C@H]1[C@@H](CCO)[C@H](S(=O)(=O)c2cn[nH]n2)CCC[C@H]1N,1.4
CO[C@H]1[C@H](CCO)[C@H](S(=O)(=O)c2cn[nH]n2)CCC[C@@H]1N,4.3
CO[C@H]1[C@H](CCO)[C@@H](S(=O)(=O)c2cn[nH]n2)CCC[C@@H]1N,4.4

## C7H7N (±0.4 kcal/mol)

isomer,ΔH relative to the lowest isomer listed (kcal/mol)
C=C/C=C/C=C\C#N,0.0
C#C/C=C(\C)CC#N,16.4
C#CC/C=C(/C)C#N,19.2
C=CC=C=CCC#N,19.4
C=CCC=C=CC#N,23.0
N#CC=C=CC1CC1,27.9

## C7H11N (±0.18 kcal/mol)

isomer,ΔH relative to the lowest isomer listed (kcal/mol)
C#CC/C=N/CCC,0.0
C#CC/C=N\CCC,3.7

## C12H19N3Si (±0.3 kcal/mol)

isomer,ΔH relative to the lowest isomer listed (kcal/mol)
C#C/C=C(\C[Si](C)(C)c1cnn[nH]1)C(C)C,0.0
C#C/C=C(/C[Si](C)(C)c1cnn[nH]1)C(C)C,2.1

## C10H13N (±0.2 kcal/mol)

isomer,ΔH relative to the lowest isomer listed (kcal/mol)
C=CC/C(=C/CC#N)C1CC1,0.0
C=CC/C(=C\CC#N)C1CC1,0.0

## C7H14ClN (±0.4 kcal/mol)

isomer,ΔH relative to the lowest isomer listed (kcal/mol)
NC[C@H]1CCCC[C@H]1Cl,0.0
CN(C)[C@H]1CC[C@H](Cl)C1,16.5

## C7H10F2O2 (±0.2 kcal/mol)

isomer,ΔH relative to the lowest isomer listed (kcal/mol)
CCCOC(=O)/C=C/C(F)F,0.0
CCCOC(=O)/C=C\C(F)F,1.2

## C7H14N6S (±0.6 kcal/mol)

isomer,ΔH relative to the lowest isomer listed (kcal/mol)
Nc1nn[nH]c1S[C@H]1CCCNCN1,0.0
CN1CCCN[C@H]1N(C)c1nnsn1,0.9
NN[C@H](SC1CCCC1)n1ncnn1,26.2